Geometry, computed (isolated molecules, Å, at the energy minimum)

43
C14H23N3O3
H 1.0926 -3.0699 -0.0024
C -0.4246 -2.8857 -3.6078
C 1.8702 3.0364 0.3346
H -0.2310 -3.7344 -4.2615
H -1.4233 -0.6018 -0.8849
N 0.5458 3.0657 -0.2659
H -0.0727 0.8396 3.0612
O -2.7849 -1.6387 0.0165
C -1.5384 2.4534 1.6623
H 1.9510 -2.4620 -2.0287
O 0.6588 -1.1567 0.5257
N -2.1376 -0.3595 -0.1972
H -1.6290 -3.4602 -1.8630
H -3.7041 -1.4322 -0.1645
H 1.3334 3.1186 2.4290
H 0.4753 1.0320 -0.6623
C 2.0026 2.5463 1.7798
H -1.0198 1.9111 -0.9738
C -0.1834 1.8133 -0.2804
H 1.4157 -0.7589 -2.1617
C -2.1736 3.3574 2.1490
H 0.0017 -4.1844 -1.9267
C -0.7595 1.3687 1.0800
C -1.4950 -0.0044 1.0418
H -0.0211 3.7808 0.1719
H 2.2674 4.0501 0.2656
N -0.0604 -2.1102 -1.4773
H 2.5049 2.4079 -0.2977
H 3.0221 2.7671 2.1058
C -0.1995 -0.6950 1.5513
C 0.2767 0.6917 2.0382
H -0.6281 -2.7750 0.3925
H 2.1928 0.5219 1.0871
H -2.7417 4.1433 2.5815
H 2.2532 0.6703 2.8265
C 0.2571 -2.3588 -0.0896
O 0.7069 -2.0104 -3.6176
C 1.7487 1.0462 1.9341
C -0.5951 -3.2884 -2.1525
H -2.2443 -0.0305 1.8317
H -0.3259 -1.4722 2.3078
C 1.1093 -1.7953 -2.2855
H -1.2930 -2.3372 -3.9725

Structure: C#C[C@@]12CNCCC[C@@H]1[C@H](OCN1CCOC1)[C@@H]2NO

45
C15H21N9
C -4.5597 2.1011 -0.5651
C 1.7403 0.4129 -2.5900
H -2.0734 1.2930 -2.4811
C -4.3211 1.2347 0.4926
H 1.4549 -1.6543 4.8079
N -3.2851 0.3994 0.5152
N -3.7596 2.1334 -1.6346
C 1.4645 0.4989 0.9856
H 2.7583 2.1234 -3.5137
N 0.4873 -2.0750 2.9475
C 0.8856 0.3379 -1.3149
H 0.5242 0.2264 1.4616
C 1.1418 -2.3587 4.0574
H 0.9484 2.6261 1.1606
H 1.6059 3.6430 -1.6365
H -0.2018 -4.4152 0.8166
N 1.6429 -0.3306 -0.2201
H -5.4017 2.7796 -0.5538
H 2.2637 0.3004 1.6980
H 3.2442 1.7919 -1.8569
H 2.4486 2.2879 0.2957
H 2.4493 -0.4142 -2.6539
H 0.5210 2.8303 -2.7641
H 1.0754 0.3550 -3.4519
H 1.8449 -4.1954 4.8540
C 1.4294 1.9330 0.4713
C -2.4744 0.4163 -0.5538
H -2.1284 -1.7675 0.9198
H 2.6260 -0.3150 -0.4674
N -0.3714 -0.3328 -1.6262
H -4.9781 1.2197 1.3529
C 1.2693 2.6669 -1.9857
C -2.7295 1.2931 -1.6228
N 0.8737 -4.3107 3.0480
C 2.3933 1.7936 -2.5425
N 1.3706 -3.6737 4.1411
H 0.6355 -2.0780 0.1108
C 0.6751 1.8169 -0.8582
C 0.3446 -3.3003 2.3772
C -1.3343 -0.5043 -0.5815
C -1.3075 -1.5703 0.2464
N -0.3710 -3.5020 1.2076
H -0.1542 -1.2429 -2.0194
N -0.2866 -2.5014 0.2315
H -0.3809 2.0275 -0.7057

Structure: C(/NNc1nc[nH]n1)=C(/N[C@@]12CCC[C@@H]1CCN2)c1cnccn1

45
C15H21N9
H -0.5573 -0.7733 3.1510
H 0.6600 -2.4927 -3.5494
H -1.0558 0.7934 -6.3756
H -1.4182 -2.3377 -1.0813
C -0.4711 2.0499 1.7678
H 3.6089 -0.6147 -0.2262
H -4.3940 -2.1071 3.8483
C -0.4704 -1.2922 0.4808
N 1.9168 0.5646 -0.7398
H -4.5986 -2.7347 1.4358
C -0.2520 1.5862 0.2968
C 0.9967 0.7310 0.4047
C -0.5420 -1.7850 -0.7748
C -0.3214 -0.7626 -3.7488
C 0.8729 1.8275 2.5301
H 2.0041 2.5037 0.8727
C 3.2677 0.4138 -0.1133
H 1.4732 -1.1595 1.0381
H 3.1086 -0.0746 2.0301
C -3.6891 -2.2878 1.8173
C -3.5781 -1.9431 3.1578
H 1.1548 2.6961 3.1229
N 0.4547 -1.6872 -1.7132
N -2.7076 -2.0889 0.9431
H -1.2727 1.4797 2.2326
H -1.1062 1.0583 -0.1195
H -0.0385 2.4379 -0.3508
C 1.8316 1.5507 1.3893
H 0.8033 0.9712 3.1979
N 0.6561 -0.5648 0.9931
N -2.4598 -1.4004 3.6449
C 3.1521 0.8090 1.3924
C -0.8466 0.4090 -5.3927
C -1.4729 -1.2040 2.7749
N 0.0416 -1.8883 -3.0333
H 1.8959 1.4131 -1.2926
H -0.7679 3.0973 1.7950
N -0.6504 0.3861 -3.1826
N -0.4157 -0.8027 -5.1070
C -1.5777 -1.5347 1.4127
H 3.9984 1.4105 1.7167
H 1.1003 -0.9000 -1.5746
N -0.9929 1.1279 -4.2743
H -1.3185 2.0687 -4.1585
H 3.9780 1.0501 -0.6386

Structure: C(/NNc1nc[nH]n1)=C(/N[C@@]12CCC[C@H]1CCN2)c1cnccn1

45
C15H21N9
H -2.5334 -0.3042 -3.0907
H -1.4495 2.5468 -3.1921
H 0.5545 -1.3412 -2.2984
H -0.5400 -2.2607 -0.3217
C -1.4432 0.4705 -1.3823
H 0.7129 1.5045 -3.7660
C 2.3631 -0.4779 0.2340
N -2.4329 -2.5049 3.6007
H -1.8539 1.5315 -4.5784
N -1.3652 -0.7533 2.6204
C -2.3352 0.6596 -2.6153
C 3.6516 -0.1298 2.0873
H 0.1886 1.1990 0.8379
N -2.3413 -0.3297 3.4711
C -1.5944 1.5729 -0.3239
N 2.5383 -0.6380 1.5561
C 0.0245 0.6011 -1.9128
H -0.0523 2.9158 0.4543
C -2.9530 -1.3753 4.0382
H 3.2242 0.2630 -1.5978
N 4.4617 0.6721 0.0027
H -0.5841 -3.8368 2.4726
H -1.5942 -0.5016 -0.9177
C 3.3538 0.1725 -0.5291
N 0.4757 -2.4572 1.4607
N 0.9003 -0.5766 -1.7354
C 0.3215 -1.8847 0.2136
H -2.4975 0.6519 3.6041
C -0.1077 0.8815 -3.4151
C 4.6027 0.5275 1.3261
H 1.0429 -1.8938 2.0872
C 1.1504 -1.0028 -0.3931
H 3.7860 -0.2582 3.1534
C -1.4756 -2.0646 2.7397
N 0.5253 1.7709 -1.2095
H -2.0601 2.4534 -0.7701
C -0.1624 1.9008 0.0727
H -0.0819 -0.0620 -3.9686
H 5.4969 0.9346 1.7769
H -2.1991 1.2476 0.5216
H -3.2979 1.1058 -2.3641
H 1.5327 1.7862 -1.1482
H -3.7536 -1.2785 4.7504
C -1.4856 1.5179 -3.5537
N -0.7137 -2.9556 2.0025

Structure: C(/NNc1nc[nH]n1)=C(\N[C@@]12CCC[C@@H]1CCN2)c1cnccn1

37
C15H19NO2
H -0.9081 0.2022 4.7226
C -0.0832 0.2205 -1.0213
H 1.9271 -1.2993 -1.7868
C -0.4954 1.6723 1.6851
C 0.7003 -3.0413 -1.2688
H 1.3551 2.4834 0.9705
C -0.4085 0.7002 3.9034
C -0.2669 -1.1419 -1.6807
H -2.1694 0.7715 2.6817
H 1.1537 -2.0547 -3.2016
H -1.9000 -0.0544 0.0913
H -1.7139 -4.1654 -0.5465
H -0.7625 2.7725 -0.1242
C -1.4127 0.7441 -0.4739
H -2.0721 0.9835 -1.3133
H 1.4788 -3.5378 -0.6939
H 2.8552 2.8807 -2.5839
N 1.6378 1.7085 -1.7943
H -1.0303 -1.0749 -2.4607
C 0.8572 1.9923 1.7969
H -0.6673 -2.0483 0.3607
H -0.0642 1.4384 -2.9041
O -0.1621 -3.9836 -1.9458
C -0.5327 -2.3037 -0.6868
H 0.6319 0.1135 -0.2008
C 0.9406 1.0258 4.0044
O 1.9841 2.5756 -2.8455
H -2.1233 -3.1934 -1.9882
H -2.2584 2.3403 0.6871
C -1.3336 -3.4547 -1.2823
C 1.5711 1.6726 2.9479
H 1.4933 0.7799 4.8998
C -1.2639 1.9746 0.4267
C 1.0459 -1.8358 -2.1418
C -1.1176 1.0215 2.7519
H 2.6191 1.9286 3.0175
C 0.4951 1.1867 -2.0026

Structure: O/N=C/[C@@H](CCc1ccccc1)[C@H]1C[C@@H]2OC[C@H]12

37
C15H19NO2
H 0.2052 -1.5851 2.3122
H 1.9356 -1.2791 2.3419
C -1.1781 -2.2761 0.0033
C 0.8228 -0.0477 -2.5041
N -2.2711 -1.9891 0.5898
H -2.1142 -0.5179 -2.2613
H -0.9312 -3.3155 -0.2148
C 1.0024 -0.9999 1.8503
C 1.5757 2.7441 2.1251
H 2.8119 1.0110 1.8614
O -0.5983 1.5491 -2.6040
C 0.7456 0.4680 2.0599
H -3.7976 -2.8072 1.2810
H 1.8036 -0.2861 -2.9027
H 0.4802 1.3892 -0.7881
H -0.4021 0.5155 -4.4360
H -1.4758 -1.5952 -3.5252
H -1.7868 2.6869 2.5122
O -3.0078 -3.1551 0.8616
H 1.3909 2.0499 -2.1670
C -0.4095 0.3374 -3.3628
H 0.1020 4.2825 2.4027
H -1.3765 0.2620 2.2857
H -0.6932 -0.2430 -0.1136
C -0.7783 2.3239 2.3707
C 1.8023 1.3784 2.0020
C -0.0066 -1.2121 -1.8914
H 0.4214 -2.1744 -2.1815
C 0.6285 1.3287 -1.8670
C -1.2173 -0.8328 -2.7923
C -0.5469 0.9569 2.2483
H 1.4553 -2.3777 0.2447
C -0.2273 -1.1920 -0.3861
C 1.0997 -1.3497 0.3614
C 0.2815 3.2210 2.3081
H 1.8471 -0.7032 -0.1063
H 2.4067 3.4344 2.0818

Structure: O/N=C/[C@@H](CCc1ccccc1)[C@H]1C[C@H]2OC[C@@H]12